Computed tautomeric equilibria (isolated molecules, 298.15 K, from a machine-learned potential, ±3 kJ/mol)

tautomer A: tautomer B; ΔH (A to B) (kJ/mol); ΔG (A to B) (kJ/mol); B at equilibrium (%)
- C=C(O)N=C(Cc1ccc(F)cc1)NO: CC(=O)NC(Cc1ccc(F)cc1)N=O; -47; -51; >99
- C=C(O)NC(Cc1ccc(F)cc1)N=O: CC(=O)NC(Cc1ccc(F)cc1)N=O; -108; -109; >99
- CC(=O)NC(Cc1ccc(F)cc1)=NO: CC(=O)NC(Cc1ccc(F)cc1)N=O; 83; 82; <1
- CC(O)=NC(Cc1ccc(F)cc1)N=O: CC(=O)NC(Cc1ccc(F)cc1)N=O; -62; -66; >99